**Calculated electron affinities of radicals (gas phase, 298.15 K, ±0.6 kcal/mol)**

radical,anion,electron affinity (kcal/mol)
CC[CH]C(=O)Nc1cccc(N)c1,CC[CH-]C(=O)Nc1cccc(N)c1,40.4
CC[CH]C(=O)Nc1cccc(O)c1,CC[CH-]C(=O)Nc1cccc(O)c1,43.2
CC[CH]C(=O)Nc1cccc(OC(C)=O)c1,CC[CH-]C(=O)Nc1cccc(OC(C)=O)c1,43.8
CC[CH]C(=O)Nc1cccc(F)c1,CC[CH-]C(=O)Nc1cccc(F)c1,44.4
CCCC(=O)Nc1cccc([NH])c1,CCCC(=O)Nc1cccc([NH-])c1,45.0
CCc1cccc(NC(=O)[CH]Br)c1,CCc1cccc(NC(=O)[CH-]Br)c1,49.7
CC[CH]C(=O)Nc1cccc([N+](=O)[O-])c1,CC[CH-]C(=O)Nc1cccc([N+](=O)[O-])c1,50.1
[CH2]C(=O)Oc1cccc(NC(=O)CCC)c1,[CH2-]C(=O)Oc1cccc(NC(=O)CCC)c1,54.1
CCCC(=O)Nc1cccc([O])c1,CCCC(=O)Nc1cccc([O-])c1,59.3
CCCC(=O)[N]c1cccc(N)c1,CCCC(=O)[N-]c1cccc(N)c1,61.0
CCCC(=O)[N]c1cccc(O)c1,CCCC(=O)[N-]c1cccc(O)c1,65.3
CCc1cccc([N]C(=O)CBr)c1,CCc1cccc([N-]C(=O)CBr)c1,68.1
CCCC(=O)[N]c1cccc(OC(C)=O)c1,CCCC(=O)[N-]c1cccc(OC(C)=O)c1,68.2
CCCC(=O)[N]c1cccc(F)c1,CCCC(=O)[N-]c1cccc(F)c1,69.9
CCCC(=O)[N]c1cccc([N+](=O)[O-])c1,CCCC(=O)[N-]c1cccc([N+](=O)[O-])c1,75.5